Computed positions (nm) and forces (kJ/mol/nm, ±9), a distorted molecule. Atoms in the order of the SMILES, hydrogens last

## NC(=O)/C=N\OC(=O)CC(F)F

Energy above the relaxed shape: 46.9 kJ/mol

atom x y z Fx Fy Fz
N1 0.0322 -0.3169 0.0397 4129 -3237 -1084
C2 0.1548 -0.2810 -0.0140 -353 -416 383
O3 0.2476 -0.3590 -0.0367 -1258 869 310
C4 0.1776 -0.1340 -0.0474 -372 -1273 194
N5 0.1037 -0.0312 -0.0382 607 738 -191
O6 -0.0190 -0.0552 0.0198 -532 -244 114
C7 -0.0976 0.0562 0.0333 -2617 -1106 1497
O8 -0.2071 0.0377 0.0871 2348 522 -1235
C9 -0.0443 0.1861 -0.0103 3159 409 214
C10 -0.1434 0.2943 0.0016 666 1329 1183
F11 -0.0779 0.4168 -0.0084 -290 -663 -352
F12 -0.2331 0.2849 -0.0932 -1023 148 -1410
H13 0.0232 -0.4166 0.0626 -77 964 -183
H14 -0.0360 -0.2548 0.0568 -2522 2319 647
H15 0.2746 -0.1196 -0.0893 417 322 -264
H16 0.0479 0.2121 0.0572 -1602 -507 -1096
H17 -0.0004 0.1813 -0.1129 -477 34 718
H18 -0.1944 0.2987 0.0957 -203 -209 556